Proton affinities (calculated, isolated molecules, 298.15 K, machine-learned potential, ±0.02 eV)

c1nncc2c1nnc1nnncc12

| ion formed | atom | proton affinity (eV) |
| --- | --- | --- |
| c1[nH+]ncc2c1nnc1nnncc12 | N | 8.912 |
| c1n[nH+]cc2c1nnc1nnncc12 | N | 8.829 |
| c1nncc2c1nnc1n[nH+]ncc12 | N | 8.760 |
| c1nncc2c1nnc1[nH+]nncc12 | N | 8.619 |
| c1nncc2c1n[nH+]c1nnncc12 | N | 8.601 |
| c1nncc2c1nnc1nn[nH+]cc12 | N | 8.568 |
| c1nncc2c1[nH+]nc1nnncc12 | N | 8.388 |

CC(C)(C)CC=CC(=O)CC(F)(F)F

| ion formed | atom | proton affinity (eV) |
| --- | --- | --- |
| CC(C)(C)CC=CC(=[OH+])CC(F)(F)F | O | 8.718 |

OCC1CCN(S)C1

| ion formed | atom | proton affinity (eV) |
| --- | --- | --- |
| OCC1CC[NH+](S)C1 | N | 9.787 |
| OCC1CCN([SH2+])C1 | S | 8.715 |

O=[N+]([O-])C=C(S)C1CC1

| ion formed | atom | proton affinity (eV) |
| --- | --- | --- |
| O=[N+]([O-])C=C([SH2+])C1CC1 | S | 7.811 |

O=C(CS)Cc1ccccc1

| ion formed | atom | proton affinity (eV) |
| --- | --- | --- |
| [OH+]=C(CS)Cc1ccccc1 | O | 8.825 |

CC(C)(C)CCCCCC(N)=O

| ion formed | atom | proton affinity (eV) |
| --- | --- | --- |
| CC(C)(C)CCCCCC(N)=[OH+] | O | 9.222 |

C#CC1(C(=C)P(C)C)CC1C(Cc1nnno1)[Si](C)(C)C

| ion formed | atom | proton affinity (eV) |
| --- | --- | --- |
| C#CC1(C(=C)[PH+](C)C)CC1C(Cc1nnno1)[Si](C)(C)C | P | 10.144 |
| C#CC1(C(=C)P(C)C)CC1C(Cc1[nH+]nno1)[Si](C)(C)C | N | 9.620 |
| C#CC1(C(=C)P(C)C)CC1C(Cc1n[nH+]no1)[Si](C)(C)C | N | 8.466 |
| C#CC1(C(=C)P(C)C)CC1C(Cc1nn[nH+]o1)[Si](C)(C)C | N | 8.177 |